Calculated positions (nm), a relaxed molecule. Atoms in the order of the SMILES, hydrogens last

atom x y z
N1 0.3395 0.1587 -0.2341
C2 0.2590 0.0913 -0.1416
C3 0.2834 -0.0424 -0.1100
C4 0.2000 -0.1103 -0.0227
C5 0.0884 -0.0488 0.0348
C6 0.0027 -0.1247 0.1271
C7 -0.1309 -0.1177 0.1380
C8 -0.2229 -0.0378 0.0555
C9 -0.3328 0.0406 0.1235
C10 -0.3665 -0.0825 0.0452
C11 0.0661 0.0858 0.0040
C12 0.1495 0.1548 -0.0829
H13 0.4333 0.1229 -0.2406
H14 0.3395 0.2587 -0.2233
H15 0.3682 -0.0931 -0.1543
H16 0.2211 -0.2138 0.0009
H17 0.0542 -0.1953 0.1912
H18 -0.1783 -0.1798 0.2134
H19 -0.1807 0.0069 -0.0334
H20 -0.3592 0.1366 0.0818
H21 -0.3375 0.0346 0.2312
H22 -0.4159 -0.0704 -0.0500
H23 -0.3943 -0.1712 0.1001
H24 -0.0162 0.1381 0.0508
H25 0.1301 0.2590 -0.1047

Bonds of each atom but hydrogen, with their lengths:
N1: C2 0.1399, H13 0.1006, H14 0.1006
C2: N1 0.1399, C3 0.1395, C12 0.1395
C3: C2 0.1395, C4 0.1385, H15 0.1083
C4: C3 0.1385, C5 0.1398, H16 0.1082
C5: C4 0.1398, C6 0.1471, C11 0.1399
C6: C5 0.1471, C7 0.1342, H17 0.1084
C7: C6 0.1342, C8 0.1472, H18 0.1086
C8: C7 0.1472, C9 0.1512, C10 0.1507, H19 0.1081
C9: C8 0.1512, C10 0.1497, H20 0.1079, H21 0.1080
C10: C8 0.1507, C9 0.1497, H22 0.1079, H23 0.1080
C11: C5 0.1399, C12 0.1388, H24 0.1082
C12: C2 0.1395, C11 0.1388, H25 0.1082

Double bond: C6=C7
Aromatic bonds: C2:C3, C2:C12, C3:C4, C4:C5, C5:C11, C11:C12

C6=C7 Z: C5 and C8 on the same side

SMILES: Nc1ccc(/C=C\C2CC2)cc1